Calculated tautomeric equilibria (isolated molecules, 298.15 K, from a machine-learned potential, ±0.4 kcal/mol)

{"tautomer_a": "CC(C)(F)C[N+](=O)[O-]", "tautomer_b": "CC(C)(F)C=[N+]([O-])O", "delta_h_a_to_b_kcal_per_mol": 12.1, "delta_g_a_to_b_kcal_per_mol": 12.1, "b_at_equilibrium": "<1"}
{"tautomer_a": "C=NC(=O)CCC(=O)O", "tautomer_b": "C=NC(O)=CCC(=O)O", "delta_h_a_to_b_kcal_per_mol": 12.2, "delta_g_a_to_b_kcal_per_mol": 13.1, "b_at_equilibrium": "<1"}
{"tautomer_a": "C=NC(=O)CCC(=O)O", "tautomer_b": "C=NC(=O)CC=C(O)O", "delta_h_a_to_b_kcal_per_mol": 23.5, "delta_g_a_to_b_kcal_per_mol": 24.2, "b_at_equilibrium": "<1"}
{"tautomer_a": "C=NC(=O)CCC(=O)O", "tautomer_b": "C=NC(O)=CC=C(O)O", "delta_h_a_to_b_kcal_per_mol": 28.7, "delta_g_a_to_b_kcal_per_mol": 29.8, "b_at_equilibrium": "<1"}
{"tautomer_a": "C=CCCC(=N)CCl", "tautomer_b": "C=CCCC(N)=CCl", "delta_h_a_to_b_kcal_per_mol": -0.3, "delta_g_a_to_b_kcal_per_mol": -0.1, "b_at_equilibrium": 55}
{"tautomer_a": "C=CCCC(=N)CCl", "tautomer_b": "C=CCC=C(N)CCl", "delta_h_a_to_b_kcal_per_mol": 0.0, "delta_g_a_to_b_kcal_per_mol": 0.0, "b_at_equilibrium": 49}